## Calculated conformers of O=C(Cc1ccon1)[C@]12CCCC[C@@H]1CCCN2 (isolated molecules, atoms numbered as in the SMILES, hydrogens last, machine-learned potential, ±0.1 kcal/mol)

conformer,shape,energy above the lowest (kcal/mol)
1,O1-C2-C3-C4 -69°; C2-C3-C4-C5 59°; O1-C2-C9-C10 117°; C2 on C9 axial; N18 on C9 equatorial; C15 on C14 equatorial; C2 on C9 axial; C10 on C9 equatorial; C13 on C14 equatorial,0.00
2,O1-C2-C3-C4 73°; C2-C3-C4-C5 -62°; O1-C2-C9-C10 123°; C2 on C9 axial; N18 on C9 equatorial; C15 on C14 equatorial; C2 on C9 axial; C10 on C9 equatorial; C13 on C14 equatorial,0.04
3,O1-C2-C3-C4 -128°; C2-C3-C4-C5 -103°; O1-C2-C9-C10 102°; C2 on C9 axial; N18 on C9 equatorial; C15 on C14 equatorial; C2 on C9 axial; C10 on C9 equatorial; C13 on C14 equatorial,3.06
4,O1-C2-C3-C4 -87°; C2-C3-C4-C5 -146°; O1-C2-C9-C10 115°; C2 on C9 axial; N18 on C9 equatorial; C15 on C14 equatorial; C2 on C9 axial; C10 on C9 equatorial; C13 on C14 equatorial,3.39
5,O1-C2-C3-C4 -70°; C2-C3-C4-C5 60°; O1-C2-C9-C10 116°,4.28